# Bond dissociation enthalpy by substituent, calculated (gas phase, 298.15 K, ±2 kJ/mol)

| substituent | molecule | product | bond dissociation enthalpy (kJ/mol) |
| --- | --- | --- | --- |
| amino | CC(=O)Nc1cccc(S(=O)(=O)NCN)c1 | CC(=O)Nc1c[c]ccc1 + NCN[S](=O)=O | 350 |
| isopropyl | CC(=O)Nc1cccc(S(=O)(=O)NCC(C)C)c1 | CC(=O)Nc1c[c]ccc1 + CC(C)CN[S](=O)=O | 355 |
| methyl | CCNS(=O)(=O)c1cccc(NC(C)=O)c1 | CCN[S](=O)=O + CC(=O)Nc1c[c]ccc1 | 355 |
| dimethylamino | CC(=O)Nc1cccc(S(=O)(=O)NCN(C)C)c1 | CC(=O)Nc1c[c]ccc1 + CN(C)CN[S](=O)=O | 355 |
| methoxy | COCNS(=O)(=O)c1cccc(NC(C)=O)c1 | COCN[S](=O)=O + CC(=O)Nc1c[c]ccc1 | 356 |
| H | CNS(=O)(=O)c1cccc(NC(C)=O)c1 | CN[S](=O)=O + CC(=O)Nc1c[c]ccc1 | 356 |
| ethyl | CCCNS(=O)(=O)c1cccc(NC(C)=O)c1 | CCCN[S](=O)=O + CC(=O)Nc1c[c]ccc1 | 357 |
| cyclopropyl | CC(=O)Nc1cccc(S(=O)(=O)NCC2CC2)c1 | CC(=O)Nc1c[c]ccc1 + O=[S](=O)NCC1CC1 | 357 |
| vinyl | C=CCNS(=O)(=O)c1cccc(NC(C)=O)c1 | C=CCN[S](=O)=O + CC(=O)Nc1c[c]ccc1 | 358 |
| ethynyl | C#CCNS(=O)(=O)c1cccc(NC(C)=O)c1 | C#CCN[S](=O)=O + CC(=O)Nc1c[c]ccc1 | 358 |
| methylthio | CSCNS(=O)(=O)c1cccc(NC(C)=O)c1 | CSCN[S](=O)=O + CC(=O)Nc1c[c]ccc1 | 358 |
| mercapto | CC(=O)Nc1cccc(S(=O)(=O)NCS)c1 | CC(=O)Nc1c[c]ccc1 + O=[S](=O)NCS | 358 |
| bromo | CC(=O)Nc1cccc(S(=O)(=O)NCBr)c1 | CC(=O)Nc1c[c]ccc1 + O=[S](=O)NCBr | 359 |
| carbamoyl | CC(=O)Nc1cccc(S(=O)(=O)NCC(N)=O)c1 | CC(=O)Nc1c[c]ccc1 + NC(=O)CN[S](=O)=O | 359 |
| hydroxymethyl | CC(=O)Nc1cccc(S(=O)(=O)NCCO)c1 | CC(=O)Nc1c[c]ccc1 + O=[S](=O)NCCO | 360 |
| formyl | CC(=O)Nc1cccc(S(=O)(=O)NCC=O)c1 | CC(=O)Nc1c[c]ccc1 + O=CCN[S](=O)=O | 360 |
| fluoro | CC(=O)Nc1cccc(S(=O)(=O)NCF)c1 | CC(=O)Nc1c[c]ccc1 + O=[S](=O)NCF | 361 |
| chloro | CC(=O)Nc1cccc(S(=O)(=O)NCCl)c1 | CC(=O)Nc1c[c]ccc1 + O=[S](=O)NCCl | 361 |
| carboxy | CC(=O)Nc1cccc(S(=O)(=O)NCC(=O)O)c1 | CC(=O)Nc1c[c]ccc1 + O=C(O)CN[S](=O)=O | 361 |
| aminomethyl | CC(=O)Nc1cccc(S(=O)(=O)NCCN)c1 | CC(=O)Nc1c[c]ccc1 + NCCN[S](=O)=O | 362 |
| hydroxy | CC(=O)Nc1cccc(S(=O)(=O)NCO)c1 | CC(=O)Nc1c[c]ccc1 + O=[S](=O)NCO | 365 |
| cyano | CC(=O)Nc1cccc(S(=O)(=O)NCC#N)c1 | CC(=O)Nc1c[c]ccc1 + N#CCN[S](=O)=O | 365 |
| nitro | CC(=O)Nc1cccc(S(=O)(=O)NC[N+](=O)[O-])c1 | CC(=O)Nc1c[c]ccc1 + O=[N+]([O-])CN[S](=O)=O | 365 |
| acetyl | CC(=O)CNS(=O)(=O)c1cccc(NC(C)=O)c1 | CC(=O)CN[S](=O)=O + CC(=O)Nc1c[c]ccc1 | 368 |

| substituent | molecule | product | bond dissociation enthalpy (kJ/mol) |
| --- | --- | --- | --- |
| hydroxymethyl | CC(=O)CC(N)CCO | CC(=O)[CH]C(N)CCO + [H] | 383 |
| aminomethyl | CC(=O)CC(N)CCN | CC(=O)[CH]C(N)CCN + [H] | 386 |
| acetyl | CC(=O)CC(N)CC(C)=O | CC(=O)[CH]C(N)CC(C)=O + [H] | 386 |
| tert-butyl | CC(=O)CC(N)CC(C)(C)C | CC(=O)[CH]C(N)CC(C)(C)C + [H] | 387 |
| formyl | CC(=O)CC(N)CC=O | CC(=O)[CH]C(N)CC=O + [H] | 388 |
| methoxycarbonyl | COC(=O)CC(N)CC(C)=O | COC(=O)CC(N)[CH]C(C)=O + [H] | 388 |
| amino | CC(=O)CC(N)CN | CC(=O)[CH]C(N)CN + [H] | 388 |
| mercapto | CC(=O)CC(N)CS | CC(=O)[CH]C(N)CS + [H] | 389 |
| methoxy | COCC(N)CC(C)=O | COCC(N)[CH]C(C)=O + [H] | 390 |
| methylthio | CSCC(N)CC(C)=O | CSCC(N)[CH]C(C)=O + [H] | 391 |
| benzyl | CC(=O)CC(N)CCc1ccccc1 | CC(=O)[CH]C(N)CCc1ccccc1 + [H] | 391 |
| fluoro | CC(=O)CC(N)CF | CC(=O)[CH]C(N)CF + [H] | 391 |
| ethyl | CCCC(N)CC(C)=O | CCCC(N)[CH]C(C)=O + [H] | 391 |
| hydroxy | CC(=O)CC(N)CO | CC(=O)[CH]C(N)CO + [H] | 392 |
| H | CC(=O)CC(C)N | CC(=O)[CH]C(C)N + [H] | 392 |
| bromo | CC(=O)CC(N)CBr | CC(=O)[CH]C(N)CBr + [H] | 392 |
| acetamido | CC(=O)CC(N)CNC(C)=O | CC(=O)[CH]C(N)CNC(C)=O + [H] | 392 |
| cyclopropyl | CC(=O)CC(N)CC1CC1 | CC(=O)[CH]C(N)CC1CC1 + [H] | 393 |
| methylsulfonyl | CC(=O)CC(N)CS(C)(=O)=O | CC(=O)[CH]C(N)CS(C)(=O)=O + [H] | 393 |
| carbamoyl | CC(=O)CC(N)CC(N)=O | CC(=O)[CH]C(N)CC(N)=O + [H] | 393 |
| cyano | CC(=O)CC(N)CC#N | CC(=O)[CH]C(N)CC#N + [H] | 394 |
| nitro | CC(=O)CC(N)C[N+](=O)[O-] | CC(=O)[CH]C(N)C[N+](=O)[O-] + [H] | 395 |
| methyl | CCC(N)CC(C)=O | CCC(N)[CH]C(C)=O + [H] | 395 |
| vinyl | C=CCC(N)CC(C)=O | C=CCC(N)[CH]C(C)=O + [H] | 395 |
| carboxy | CC(=O)CC(N)CC(=O)O | CC(=O)[CH]C(N)CC(=O)O + [H] | 395 |
| isopropyl | CC(=O)CC(N)CC(C)C | CC(=O)[CH]C(N)CC(C)C + [H] | 395 |
| ethynyl | C#CCC(N)CC(C)=O | C#CCC(N)[CH]C(C)=O + [H] | 395 |
| chloro | CC(=O)CC(N)CCl | CC(=O)[CH]C(N)CCl + [H] | 396 |
| phenyl | CC(=O)CC(N)Cc1ccccc1 | CC(=O)[CH]C(N)Cc1ccccc1 + [H] | 396 |
| dimethylamino | CC(=O)CC(N)CN(C)C | CC(=O)[CH]C(N)CN(C)C + [H] | 396 |
| trifluoromethyl | CC(=O)CC(N)CC(F)(F)F | CC(=O)[CH]C(N)CC(F)(F)F + [H] | 398 |
| acetoxy | CC(=O)CC(N)COC(C)=O | CC(=O)[CH]C(N)COC(C)=O + [H] | 399 |

| substituent | molecule | product | bond dissociation enthalpy (kJ/mol) |
| --- | --- | --- | --- |
| vinyl | C=CCC(=O)c1cccc(C#N)c1 | [CH2]C=C + N#Cc1cccc([C]=O)c1 | 292 |
| ethynyl | C#CCC(=O)c1cccc(C#N)c1 | C#C[CH2] + N#Cc1cccc([C]=O)c1 | 303 |
| phenyl | N#Cc1cccc(C(=O)Cc2ccccc2)c1 | N#Cc1cccc([C]=O)c1 + [CH2]c1ccccc1 | 306 |
| cyano | N#CCC(=O)c1cccc(C#N)c1 | [CH2]C#N + N#Cc1cccc([C]=O)c1 | 311 |
| formyl | N#Cc1cccc(C(=O)CC=O)c1 | N#Cc1cccc([C]=O)c1 + [CH2]C=O | 318 |
| dimethylamino | CN(C)CC(=O)c1cccc(C#N)c1 | [CH2]N(C)C + N#Cc1cccc([C]=O)c1 | 319 |
| methylthio | CSCC(=O)c1cccc(C#N)c1 | [CH2]SC + N#Cc1cccc([C]=O)c1 | 324 |
| mercapto | N#Cc1cccc(C(=O)CS)c1 | N#Cc1cccc([C]=O)c1 + [CH2]S | 325 |
| amino | N#Cc1cccc(C(=O)CN)c1 | N#Cc1cccc([C]=O)c1 + [CH2]N | 327 |
| carboxy | N#Cc1cccc(C(=O)CC(=O)O)c1 | N#Cc1cccc([C]=O)c1 + [CH2]C(=O)O | 329 |
| acetyl | CC(=O)CC(=O)c1cccc(C#N)c1 | [CH2]C(C)=O + N#Cc1cccc([C]=O)c1 | 329 |
| methoxycarbonyl | COC(=O)CC(=O)c1cccc(C#N)c1 | [CH2]C(=O)OC + N#Cc1cccc([C]=O)c1 | 332 |
| methoxy | COCC(=O)c1cccc(C#N)c1 | [CH2]OC + N#Cc1cccc([C]=O)c1 | 332 |
| nitro | N#Cc1cccc(C(=O)C[N+](=O)[O-])c1 | N#Cc1cccc([C]=O)c1 + [CH2][N+](=O)[O-] | 333 |
| acetamido | CC(=O)NCC(=O)c1cccc(C#N)c1 | [CH2]NC(C)=O + N#Cc1cccc([C]=O)c1 | 333 |
| chloro | N#Cc1cccc(C(=O)CCl)c1 | N#Cc1cccc([C]=O)c1 + [CH2]Cl | 335 |
| bromo | N#Cc1cccc(C(=O)CBr)c1 | N#Cc1cccc([C]=O)c1 + [CH2]Br | 343 |
| cyclopropyl | N#Cc1cccc(C(=O)CC2CC2)c1 | N#Cc1cccc([C]=O)c1 + [CH2]C1CC1 | 344 |
| carbamoyl | N#Cc1cccc(C(=O)CC(N)=O)c1 | N#Cc1cccc([C]=O)c1 + [CH2]C(N)=O | 344 |
| fluoro | N#Cc1cccc(C(=O)CF)c1 | N#Cc1cccc([C]=O)c1 + [CH2]F | 344 |
| acetoxy | CC(=O)OCC(=O)c1cccc(C#N)c1 | [CH2]OC(C)=O + N#Cc1cccc([C]=O)c1 | 345 |
| hydroxy | N#Cc1cccc(C(=O)CO)c1 | N#Cc1cccc([C]=O)c1 + [CH2]O | 348 |
| trifluoromethyl | N#Cc1cccc(C(=O)CC(F)(F)F)c1 | N#Cc1cccc([C]=O)c1 + [CH2]C(F)(F)F | 349 |
| tert-butyl | CC(C)(C)CC(=O)c1cccc(C#N)c1 | [CH2]C(C)(C)C + N#Cc1cccc([C]=O)c1 | 355 |
| methyl | CCC(=O)c1cccc(C#N)c1 | [CH2]C + N#Cc1cccc([C]=O)c1 | 357 |
| ethyl | CCCC(=O)c1cccc(C#N)c1 | [CH2]CC + N#Cc1cccc([C]=O)c1 | 358 |
| isopropyl | CC(C)CC(=O)c1cccc(C#N)c1 | [CH2]C(C)C + N#Cc1cccc([C]=O)c1 | 358 |
| methylsulfonyl | CS(=O)(=O)CC(=O)c1cccc(C#N)c1 | [CH2]S(C)(=O)=O + N#Cc1cccc([C]=O)c1 | 360 |
| H | CC(=O)c1cccc(C#N)c1 | [CH3] + N#Cc1cccc([C]=O)c1 | 360 |
| benzyl | N#Cc1cccc(C(=O)CCc2ccccc2)c1 | N#Cc1cccc([C]=O)c1 + [CH2]Cc1ccccc1 | 364 |
| aminomethyl | N#Cc1cccc(C(=O)CCN)c1 | N#Cc1cccc([C]=O)c1 + [CH2]CN | 364 |
| hydroxymethyl | N#Cc1cccc(C(=O)CCO)c1 | N#Cc1cccc([C]=O)c1 + [CH2]CO | 366 |